## Calculated effects of one substituent (isolated molecules)

### Length of the C-C bond

substituent	molecule	length of the C-C bond (Å)
methoxy	COCCO[N+](=O)[O-]	1.506
H	CCO[N+](=O)[O-] (ethyl nitrate)	1.508
bromo	O=[N+]([O-])OCCBr	1.511
benzyl	O=[N+]([O-])OCCCc1ccccc1	1.512
cyclopropyl	O=[N+]([O-])OCCC1CC1	1.513
acetamido	CC(=O)NCCO[N+](=O)[O-]	1.515
vinyl	C=CCCO[N+](=O)[O-]	1.516
trifluoromethyl	O=[N+]([O-])OCCC(F)(F)F	1.518

### Length of the C=O bond

substituent	molecule	length of the C=O bond (Å)
methylsulfonyl	CS(=O)(=O)CC(=O)NCC(N)=O	1.218
hydroxymethyl	NC(=O)CNC(=O)CCO	1.219
cyano	N#CCC(=O)NCC(N)=O	1.222
nitro	NC(=O)CNC(=O)C[N+](=O)[O-]	1.223
trifluoromethyl	NC(=O)CNC(=O)CC(F)(F)F	1.223
nitrosooxy	NC(=O)CNC(=O)CON=O	1.224
ethynyl	C#CCC(=O)NCC(N)=O	1.224
fluoro	NC(=O)CNC(=O)CF	1.224
4-cyanophenyl	N#Cc1ccc(CC(=O)NCC(N)=O)cc1	1.224
acetoxy	CC(=O)OCC(=O)NCC(N)=O	1.225
H	CC(=O)NCC(N)=O	1.225
chloro	NC(=O)CNC(=O)CCl	1.225
methyl	CCC(=O)NCC(N)=O	1.225
vinyl	C=CCC(=O)NCC(N)=O	1.226
cyclopropyl	NC(=O)CNC(=O)CC1CC1	1.226
phenoxy	NC(=O)CNC(=O)COc1ccccc1	1.226
bromo	NC(=O)CNC(=O)CBr	1.226
methylperoxy	COOCC(=O)NCC(N)=O	1.226
phenyl	NC(=O)CNC(=O)Cc1ccccc1	1.226
mercapto	NC(=O)CNC(=O)CS	1.226
hydroxy	NC(=O)CNC(=O)CO	1.226
dimethylamino	CN(C)CC(=O)NCC(N)=O	1.226
ethyl	CCCC(=O)NCC(N)=O	1.226
methoxy	COCC(=O)NCC(N)=O	1.226
methylthio	CSCC(=O)NCC(N)=O	1.226
4-methylphenyl	Cc1ccc(CC(=O)NCC(N)=O)cc1	1.226
isopropyl	CC(C)CC(=O)NCC(N)=O	1.226
carboxy	NC(=O)CNC(=O)CC(=O)O	1.227
formyl	NC(=O)CNC(=O)CC=O	1.227
methoxycarbonyl	COC(=O)CC(=O)NCC(N)=O	1.227
tert-butyl	CC(C)(C)CC(=O)NCC(N)=O	1.227
benzyl	NC(=O)CNC(=O)CCc1ccccc1	1.227
amino	NCC(=O)NCC(N)=O	1.227
carbamoyl	NC(=O)CNC(=O)CC(N)=O	1.227
acetamido	CC(=O)NCC(=O)NCC(N)=O	1.228
acetyl	CC(=O)CC(=O)NCC(N)=O	1.228
aminomethyl	NCCC(=O)NCC(N)=O	1.229